A distorted molecule, calculated positions (Å) and forces (eV/Å, ±0.009). Atoms in the order of the SMILES, hydrogens last

**CN(C)C[C@H](N)CF**

Energy above the relaxed shape: 0.435 eV

atom	x (Å)	y (Å)	z (Å)	Fx (eV/Å)	Fy (eV/Å)	Fz (eV/Å)
C1	1.138	-0.901	-1.417	0.112	-1.343	1.243
N2	0.235	0.185	-1.159	-0.135	0.315	-1.105
C3	0.670	1.333	-1.913	1.263	0.163	-1.631
C4	0.154	0.517	0.225	0.902	-1.529	0.986
C5	-0.639	-0.538	1.016	-0.223	4.779	1.476
N6	-1.960	-0.558	0.506	-0.696	0.164	-0.702
C7	-0.709	-0.040	2.495	0.203	-1.340	-1.089
F8	0.545	-0.089	3.083	-0.070	0.061	-0.016
H9	1.197	-1.163	-2.456	-0.076	0.205	-0.583
H10	2.163	-0.711	-1.039	-0.213	0.093	-0.117
H11	0.772	-1.816	-0.904	0.263	0.521	-0.222
H12	-0.002	2.184	-1.792	0.011	-0.194	-0.041
H13	0.745	1.044	-3.019	-0.281	0.523	1.459
H14	1.721	1.663	-1.625	-0.935	-0.246	-0.109
H15	-0.307	1.457	0.334	-0.917	1.137	0.061
H16	1.158	0.635	0.667	0.010	-0.157	0.021
H17	-0.149	-1.413	1.033	1.760	-3.319	-0.111
H18	-1.900	-0.568	-0.507	-0.142	0.020	0.051
H19	-2.419	-1.392	0.796	-0.564	-0.593	0.116
H20	-1.101	0.946	2.546	-0.155	0.986	-0.019
H21	-1.372	-0.695	3.041	-0.119	-0.245	0.335